## Enthalpies of homolysis, computed (isolated molecules, 298.15 K, machine-learned potential, ±0.6 kcal/mol)

### OB(O)CC(O)C(O)Cc1ccccc1

bond: radicals formed | enthalpy of homolysis (kcal/mol)
- B-O: [OH] + O[B]CC(O)C(O)Cc1ccccc1 | 154.6
- C-B: O[B]O + [CH2]C(O)C(O)Cc1ccccc1 | 108.8
- C-C: [CH2]B(O)O + O[CH]C(O)Cc1ccccc1 | 86.9
- C-O: OB(O)C[CH]C(O)Cc1ccccc1 + [OH] | 96.5
- C-C: O[CH]CB(O)O + O[CH]Cc1ccccc1 | 87.2
- C-O: OB(O)CC(O)[CH]Cc1ccccc1 + [OH] | 100.5
- C-C: O[CH]C(O)CB(O)O + [CH2]c1ccccc1 | 77.6
- C-C: [CH2]C(O)C(O)CB(O)O + [c]1ccccc1 | 104.3
- O-H: [O]B(O)CC(O)C(O)Cc1ccccc1 + [H] | 117.0
- C-H: OB(O)[CH]C(O)C(O)Cc1ccccc1 + [H] | 95.9
- C-H: OB(O)C[C](O)C(O)Cc1ccccc1 + [H] | 94.5
- O-H: [O]C(CB(O)O)C(O)Cc1ccccc1 + [H] | 108.9
- C-H: OB(O)CC(O)[C](O)Cc1ccccc1 + [H] | 95.8
- O-H: [O]C(Cc1ccccc1)C(O)CB(O)O + [H] | 108.9
- C-H: OB(O)CC(O)C(O)[CH]c1ccccc1 + [H] | 89.6
- C-H: OB(O)CC(O)C(O)Cc1[c]cccc1 + [H] | 112.7
- C-H: OB(O)CC(O)C(O)Cc1c[c]ccc1 + [H] | 112.7
- C-H: OB(O)CC(O)C(O)Cc1cc[c]cc1 + [H] | 113.8

### CC(CCO)CCCN

- C-C: [CH3] + NCCC[CH]CCO | 83.4
- C-C: C[CH]CCCN + [CH2]CO | 87.5
- C-C: [CH2]C(C)CCCN + [CH2]O | 86.4
- C-O: [CH2]CC(C)CCCN + [OH] | 93.9
- C-C: C[CH]CCO + [CH2]CCN | 86.8
- C-C: [CH2]C(C)CCO + [CH2]CN | 88.7
- C-C: [CH2]CC(C)CCO + [CH2]N | 81.6
- C-N: [CH2]CCC(C)CCO + [NH2] | 86.2
- C-H: [CH2]C(CCO)CCCN + [H] | 101.7
- C-H: C[C](CCO)CCCN + [H] | 96.2
- C-H: CC([CH]CO)CCCN + [H] | 99.2
- C-H: CC(C[CH]O)CCCN + [H] | 94.7
- O-H: CC(CC[O])CCCN + [H] | 105.3
- C-H: CC([CH]CCN)CCO + [H] | 97.5
- C-H: CC(C[CH]CN)CCO + [H] | 95.8
- C-H: CC(CCO)CC[CH]N + [H] | 92.5
- N-H: CC(CCO)CCC[NH] + [H] | 100.1

### CC(C)(C)c1cc(C(=O)O)cc(C(=O)O)n1

- C-C: [CH3] + C[C](C)c1cc(C(=O)O)cc(C(=O)O)n1 | 76.1
- C-C: C[C](C)C + O=C(O)c1c[c]nc(C(=O)O)c1 | 99.3
- C-C: CC(C)(C)c1c[c]cc(C(=O)O)n1 + O=[C]O | 104.4
- C-O: CC(C)(C)c1cc([C]=O)cc(C(=O)O)n1 + [OH] | 110.8
- C-C: CC(C)(C)c1cc(C(=O)O)c[c]n1 + O=[C]O | 101.7
- C-O: CC(C)(C)c1cc(C(=O)O)cc([C]=O)n1 + [OH] | 112.5
- C-H: [CH2]C(C)(C)c1cc(C(=O)O)cc(C(=O)O)n1 + [H] | 102.7
- C-H: CC(C)(C)c1[c]c(C(=O)O)cc(C(=O)O)n1 + [H] | 114.4
- O-H: CC(C)(C)c1cc(C([O])=O)cc(C(=O)O)n1 + [H] | 111.1
- C-H: CC(C)(C)c1cc(C(=O)O)[c]c(C(=O)O)n1 + [H] | 117.4
- O-H: CC(C)(C)c1cc(C(=O)O)cc(C([O])=O)n1 + [H] | 112.2

### Brc1ccnc(-c2ccccc2)c1

- C-Br: [Br] + [c]1ccnc(-c2ccccc2)c1 | 81.3
- C-C: Brc1c[c]ncc1 + [c]1ccccc1 | 114.4
- C-H: Brc1[c]cnc(-c2ccccc2)c1 + [H] | 115.1
- C-H: Brc1c[c]nc(-c2ccccc2)c1 + [H] | 107.0
- C-H: Brc1ccnc(-c2[c]cccc2)c1 + [H] | 111.5
- C-H: Brc1ccnc(-c2c[c]ccc2)c1 + [H] | 112.7
- C-H: Brc1ccnc(-c2cc[c]cc2)c1 + [H] | 112.9
- C-H: Brc1[c]c(-c2ccccc2)ncc1 + [H] | 112.9

### COC(=O)c1cccc(C(=O)CCO)c1

- C-O: [CH3] + [O]C(=O)c1cccc(C(=O)CCO)c1 | 88.4
- C-O: C[O] + O=[C]c1cccc(C(=O)CCO)c1 | 101.2
- C-C: CO[C]=O + O=C(CCO)c1c[c]ccc1 | 107.9
- C-C: COC(=O)c1c[c]ccc1 + O=[C]CCO | 99.4
- C-C: COC(=O)c1cccc([C]=O)c1 + [CH2]CO | 87.3
- C-C: [CH2]C(=O)c1cccc(C(=O)OC)c1 + [CH2]O | 83.4
- C-O: [CH2]CC(=O)c1cccc(C(=O)OC)c1 + [OH] | 96.3
- C-H: [CH2]OC(=O)c1cccc(C(=O)CCO)c1 + [H] | 99.4
- C-H: COC(=O)c1[c]ccc(C(=O)CCO)c1 + [H] | 114.0
- C-H: COC(=O)c1c[c]cc(C(=O)CCO)c1 + [H] | 113.1
- C-H: COC(=O)c1cc[c]c(C(=O)CCO)c1 + [H] | 112.5
- C-H: COC(=O)c1cccc(C(=O)[CH]CO)c1 + [H] | 93.9
- C-H: COC(=O)c1cccc(C(=O)C[CH]O)c1 + [H] | 95.2
- O-H: COC(=O)c1cccc(C(=O)CC[O])c1 + [H] | 107.6
- C-H: COC(=O)c1[c]c(C(=O)CCO)ccc1 + [H] | 113.0

### CC(=O)OCC(=O)C(=O)Cc1ccc(F)cc1

- C-C: [CH3] + O=[C]OCC(=O)C(=O)Cc1ccc(F)cc1 | 96.4
- C-O: C[C]=O + [O]CC(=O)C(=O)Cc1ccc(F)cc1 | 102.4
- C-O: CC([O])=O + [CH2]C(=O)C(=O)Cc1ccc(F)cc1 | 79.8
- C-C: [CH2]OC(C)=O + O=[C]C(=O)Cc1ccc(F)cc1 | 81.6
- C-C: CC(=O)OC[C]=O + O=[C]Cc1ccc(F)cc1 | 74.9
- C-C: CC(=O)OCC(=O)[C]=O + [CH2]c1ccc(F)cc1 | 73.1
- C-C: [CH2]C(=O)C(=O)COC(C)=O + Fc1cc[c]cc1 | 96.4
- C-F: CC(=O)OCC(=O)C(=O)Cc1cc[c]cc1 + [F] | 126.7
- C-H: [CH2]C(=O)OCC(=O)C(=O)Cc1ccc(F)cc1 + [H] | 98.8
- C-H: CC(=O)O[CH]C(=O)C(=O)Cc1ccc(F)cc1 + [H] | 88.4
- C-H: CC(=O)OCC(=O)C(=O)[CH]c1ccc(F)cc1 + [H] | 81.6
- C-H: CC(=O)OCC(=O)C(=O)Cc1[c]cc(F)cc1 + [H] | 113.4
- C-H: CC(=O)OCC(=O)C(=O)Cc1c[c]c(F)cc1 + [H] | 115.3

### O=C(O)C#CN(C(=O)c1nnns1)C(F)F

- C-O: O=[C]C#CN(C(=O)c1nnns1)C(F)F + [OH] | 98.1
- C-C: O=[C]O + [C]#CN(C(=O)c1nnns1)C(F)F | 116.0
- C-N: [C]#CC(=O)O + O=C([N]C(F)F)c1nnns1 | 123.8
- C-N: O=C(O)C#C[N]C(F)F + O=[C]c1nnns1 | 75.6
- C-C: O=[C]N(C#CC(=O)O)C(F)F + [c]1nnns1 | 99.7
- C-N: O=C(O)C#C[N]C(=O)c1nnns1 + F[CH]F | 80.6
- C-F: O=C(O)C#CN([CH]F)C(=O)c1nnns1 + [F] | 119.2
- O-H: [O]C(=O)C#CN(C(=O)c1nnns1)C(F)F + [H] | 110.3
- C-H: O=C(O)C#CN([C](F)F)C(=O)c1nnns1 + [H] | 105.5

### CC(C)(C)CCCC#N

- C-C: [CH3] + C[C](C)CCCC#N | 86.7
- C-C: C[C](C)C + [CH2]CCC#N | 86.4
- C-C: [CH2]C(C)(C)C + [CH2]CC#N | 90.6
- C-C: [CH2]CC(C)(C)C + [CH2]C#N | 83.0
- C-C: [CH2]CCC(C)(C)C + [C]#N | 121.7
- C-H: [CH2]C(C)(C)CCCC#N + [H] | 102.6
- C-H: CC(C)(C)[CH]CCC#N + [H] | 99.6
- C-H: CC(C)(C)C[CH]CC#N + [H] | 99.9
- C-H: CC(C)(C)CC[CH]C#N + [H] | 93.2